Calculated reaction thermochemistry (gas phase, 298.15 K, ±0.03 eV):

| reaction | type | reaction enthalpy (eV) | Gibbs energy of reaction (eV) |
| --- | --- | --- | --- |
| CCc1cc(C#N)c(NC(C)=O)o1 + methane (C) → ethane (CC) + CC(=O)Nc1oc(C)cc1C#N | exchange of groups with methane | 0.146 | 0.110 |
| CCCCc1cccc(OC)c1 + chlorine (ClCl) → CCCCc1cc(Cl)cc(OC)c1 + hydrogen chloride (Cl) | chlorination of the aromatic ring | -1.297 | -1.269 |
| CC(N)CC(C)(C)C + chlorine (ClCl) → CC(N)CC(C)(C)CCl + hydrogen chloride (Cl) | chlorination of a saturated carbon | -1.303 | -1.272 |